Bond dissociation enthalpies, computed (isolated molecules, 298.15 K, ±0.5 kcal/mol)

**CNS(=O)(=O)c1cccc(Cl)c1**

| bond | radicals formed | bond dissociation enthalpy (kcal/mol) |
| --- | --- | --- |
| N-S | C[NH] + O=[S](=O)c1cccc(Cl)c1 | 74.8 |
| C-S | CN[S](=O)=O + Clc1c[c]ccc1 | 84.2 |
| C-N | methyl radical, [CH3] + [NH]S(=O)(=O)c1cccc(Cl)c1 | 88.9 |
| C-H | [CH2]NS(=O)(=O)c1cccc(Cl)c1 + hydrogen atom, [H] | 95.9 |
| C-Cl | CNS(=O)(=O)c1c[c]ccc1 + chlorine atom, [Cl] | 96.4 |
| N-H | C[N]S(=O)(=O)c1cccc(Cl)c1 + hydrogen atom, [H] | 103.4 |
| C-H | CNS(=O)(=O)c1c[c]cc(Cl)c1 + hydrogen atom, [H] | 113.3 |
| C-H | CNS(=O)(=O)c1cc[c]c(Cl)c1 + hydrogen atom, [H] | 114.9 |
| C-H | CNS(=O)(=O)c1[c]ccc(Cl)c1 + hydrogen atom, [H] | 115.0 |
| C-H | CNS(=O)(=O)c1[c]c(Cl)ccc1 + hydrogen atom, [H] | 115.9 |

**CNS(=O)(=O)c1cccc(N)c1**

| bond | radicals formed | bond dissociation enthalpy (kcal/mol) |
| --- | --- | --- |
| N-S | C[NH] + Nc1cccc([S](=O)=O)c1 | 74.3 |
| C-S | CN[S](=O)=O + Nc1c[c]ccc1 | 85.6 |
| C-N | methyl radical, [CH3] + [NH]S(=O)(=O)c1cccc(N)c1 | 88.6 |
| N-H | CNS(=O)(=O)c1cccc([NH])c1 + hydrogen atom, [H] | 92.7 |
| C-H | [CH2]NS(=O)(=O)c1cccc(N)c1 + hydrogen atom, [H] | 95.9 |
| N-H | C[N]S(=O)(=O)c1cccc(N)c1 + hydrogen atom, [H] | 101.0 |
| C-N | CNS(=O)(=O)c1c[c]ccc1 + amino radical, [NH2] | 105.3 |
| C-H | CNS(=O)(=O)c1c[c]cc(N)c1 + hydrogen atom, [H] | 112.9 |
| C-H | CNS(=O)(=O)c1cc[c]c(N)c1 + hydrogen atom, [H] | 113.6 |
| C-H | CNS(=O)(=O)c1[c]c(N)ccc1 + hydrogen atom, [H] | 114.9 |
| C-H | CNS(=O)(=O)c1[c]ccc(N)c1 + hydrogen atom, [H] | 115.3 |